**Tautomeric equilibria, calculated (gas phase, 298.15 K, ±0.4 kcal/mol)**

tautomer A         tautomer B            ΔH (A to B) (kcal/mol)  ΔG (A to B) (kcal/mol)
Cc1cccnc1S         Cc1ccc[nH]c1=S        0.5                     0.9
Cc1ncccc1Br        C=C1NC=CC=C1Br        22.6                    22.6
Cc1ncccc1C(C)(C)C  C=C1NC=CC=C1C(C)(C)C  21.2                    21.2